## Computed geometry (gas phase, Å, at the energy minimum)

54
C17H34N2S
C -2.968 -1.843 0.152
H 4.476 1.016 -1.370
C -1.738 -0.018 -1.000
C 3.815 -0.827 2.633
S 0.376 1.294 0.252
C -3.566 -0.528 -3.460
H -2.525 -2.120 -2.465
H 2.946 1.905 0.929
C 2.514 -0.659 1.859
H 5.047 3.269 -0.470
H -3.713 -1.111 -4.368
H -1.811 0.850 -1.656
H 4.424 -1.605 2.161
H 4.026 1.235 3.195
C -3.088 -0.754 -0.922
H -0.995 -0.696 -1.430
H -3.169 -0.618 1.919
C -4.199 0.257 -0.586
H 0.879 -0.968 -0.246
H 1.959 -1.599 1.825
H -3.989 0.717 0.381
C 4.599 0.479 2.650
H -6.328 0.479 -0.303
H -2.703 0.117 -3.620
H -4.242 -2.092 -2.152
C 3.557 1.139 0.435
H -1.876 1.241 0.744
H 1.877 0.064 2.377
C -1.222 0.446 0.357
C 1.448 -0.046 -0.355
H 4.327 3.243 -2.085
H 3.608 -1.161 3.651
C 4.853 0.968 1.229
H -4.441 0.110 -3.336
H 1.663 0.141 -1.403
H 5.480 0.238 0.703
H -4.151 1.071 -1.313
H -0.743 -0.380 2.140
N 3.768 1.597 -0.936
H 5.544 0.354 3.181
C 4.151 2.996 -1.040
C 2.751 -0.163 0.434
H -5.723 -1.097 0.181
H -3.931 -2.335 0.303
H -2.312 -2.137 2.179
H -2.271 -2.605 -0.207
C -2.443 -1.315 1.475
C -5.616 -0.305 -0.559
H -5.908 -0.711 -1.527
C -3.365 -1.450 -2.264
N -1.139 -0.690 1.261
H 3.358 -0.916 -0.089
H 5.406 1.909 1.245
H 3.325 3.613 -0.687

Structure: CCC1(CC)CCN[C@@H](SC[C@@H]2CCCC[C@H]2NC)C1

54
C17H34N2S
H -1.136 -1.654 -5.604
H -1.814 -0.958 1.743
C -0.523 0.967 0.391
C 0.337 1.922 4.067
C 2.640 -2.478 -1.699
H 1.194 1.810 1.401
H 2.758 -3.475 -1.279
H 0.195 3.941 3.250
H -2.063 0.918 -2.232
H 1.053 -2.354 -4.698
C 0.944 -0.836 -2.342
C -1.659 0.775 3.034
C 0.854 -1.286 -4.835
C 0.117 1.714 1.562
H -0.849 -0.005 -5.094
C -0.150 1.027 2.913
H -2.415 1.641 0.554
C -2.229 0.050 1.818
H 0.819 -2.872 -2.504
H 2.602 -0.656 -3.723
H -1.875 0.214 3.946
H -0.050 -0.010 0.271
H 0.058 1.442 5.007
H 3.057 -1.764 -0.988
H 0.404 -0.905 2.090
H -3.309 -0.060 1.913
H -2.326 -1.141 -3.463
H 1.431 1.939 4.044
N -1.951 0.738 0.556
H -2.176 1.734 3.126
H 0.735 -0.609 5.117
H 1.283 -1.016 -5.801
C -0.573 -0.616 -2.320
C -1.257 -1.369 -3.470
H -1.263 3.406 4.083
C -0.983 0.857 -2.353
C 0.469 -1.147 4.208
C 0.649 -0.292 2.958
C -0.653 -1.048 -4.835
H -0.725 1.330 -3.301
S -0.207 1.922 -1.109
C -0.174 3.359 4.093
H 3.237 -2.423 -2.617
H 1.380 0.578 -3.899
H 1.108 -2.028 4.151
N 1.225 -2.193 -1.873
H -0.557 -1.498 4.313
H 1.398 -0.166 -1.608
H -1.177 -2.445 -3.289
H 1.706 -0.033 2.852
C 1.524 -0.491 -3.720
H -0.945 -1.034 -1.383
H 0.163 3.855 5.002
H -0.303 2.723 1.572

Structure: CCC1(CC)CCN[C@@H](SC[C@H]2CCCC[C@@H]2NC)C1